**Calculated reaction enthalpies from bond strengths (isolated molecules, 298.15 K, bond dissociation enthalpies in kJ/mol, ±2 kJ/mol)**

NCCCCO + hydrogen fluoride, F → OCCF + ethylamine, CCN
Broken: C-C in NCCCCO 387.3, F-H in hydrogen fluoride, F 570.3
Formed: C-F in OCCF 475.9, C-H in ethylamine, CCN 425.7
ΔH = 957.6 - 901.6 = 56.0 kJ/mol

CSCC(=O)CC=O + bromine, BrBr → CSCC(=O)CBr + O=CBr
Broken: C-C in CSCC(=O)CC=O 319.1, Br-Br in bromine, BrBr 192.5
Formed: C-Br in CSCC(=O)CBr 262.4, C-Br in O=CBr 283.1
ΔH = 511.6 - 545.5 = -33.9 kJ/mol

O=C(O)C1=NNCC1 + methane, C → CC1=NNCC1 + formic acid, O=CO
Broken: C-C in O=C(O)C1=NNCC1 445.3, C-H in methane, C 438.0
Formed: C-C in CC1=NNCC1 440.9, C-H in formic acid, O=CO 411.6
ΔH = 883.3 - 852.5 = 30.8 kJ/mol

CCC(N)CCO + water, O → hydrogen peroxide, OO + CCC(N)CC
Broken: O-C in CCC(N)CCO 404.8, O-H in water, O 496.4
Formed: O-O in hydrogen peroxide, OO 209.5, C-H in CCC(N)CC 422.1
ΔH = 901.2 - 631.6 = 269.6 kJ/mol